**Tautomeric equilibria, calculated (gas phase, 298.15 K, ±0.5 kcal/mol)**

| tautomer A | tautomer B | ΔH (A to B) (kcal/mol) | ΔG (A to B) (kcal/mol) |
| --- | --- | --- | --- |
| C#CCNC(=S)NP(C)C | C#CCNC(S)=NP(C)C | 10.4 | 10.3 |
| C#CCNC(=S)NP(C)C | C#CCN=C(S)NP(C)C | 12.4 | 12.8 |